# Calculated geometry (gas phase, Å, at the energy minimum)

## C=C[C@@H]1C=C(C(=C)C)C1, C9H12

21
C=C[C@@H]1C=C(C(=C)C)C1 C9H12
H -2.66 2.56 -1.46
H 2.00 0.11 1.79
C 2.32 -1.84 2.47
C -2.16 1.85 -0.82
C -0.46 0.18 -0.40
H 2.01 -2.88 2.45
H -0.58 0.53 1.79
C -1.12 1.13 -1.27
C 0.59 -0.66 -0.55
C 1.67 -0.92 1.75
H -0.62 0.30 -3.18
H 3.16 -1.58 3.10
H -1.67 -0.75 1.21
H 0.24 -2.26 0.93
H 1.27 -0.87 -1.36
H -2.52 1.73 0.19
H -1.15 1.99 -3.24
H 0.47 1.57 -2.64
C -0.58 1.26 -2.66
C 0.51 -1.21 0.87
C -0.72 -0.24 1.04

Rotational constants (GHz): 4.559, 0.805, 0.726

## C=C[C@@H]1C=C(COC)C1, C8H12O

21
C=C[C@@H]1C=C(COC)C1 C8H12O
C 2.16 0.90 0.08
H 1.03 -0.32 -1.98
C -1.17 -0.01 1.08
H 0.59 -1.03 2.04
H 2.13 0.96 -2.53
H 2.60 -0.75 -2.69
H -0.73 2.16 0.20
H -1.56 0.16 2.09
H -4.21 -1.27 -0.07
C -0.41 1.17 0.50
H 2.81 0.91 0.95
O 2.73 -0.04 -0.81
H -1.93 -0.82 -0.81
C 0.21 -0.75 1.06
H 0.25 -1.61 0.40
H 2.16 1.90 -0.36
C -2.23 -0.59 0.21
H -3.80 -0.62 1.61
C 2.08 -0.03 -2.07
C -3.48 -0.84 0.60
C 0.77 0.54 0.49

Rotational constants (GHz): 3.740, 0.808, 0.752

## C=C[C@@H]1C=C(Oc2ccccc2)C1, C12H12O

25
C=C[C@@H]1C=C(Oc2ccccc2)C1 C12H12O
H 2.24 -3.49 -0.92
C 1.77 -1.48 -0.36
H -0.59 3.00 0.26
C 2.35 -3.22 1.20
C 1.85 -1.01 2.01
H 1.73 -0.29 2.81
H 1.60 -1.13 -1.37
C 1.63 -0.60 0.70
O 1.32 0.74 0.50
C 0.19 1.00 -0.20
C -0.82 0.30 -0.74
C 2.21 -2.32 2.26
H -3.93 2.23 -2.36
C -0.31 2.36 -0.57
H -4.88 2.35 -0.78
H 2.63 -4.25 1.40
H -1.57 1.70 -2.29
C -2.84 1.85 -0.59
H -1.07 -0.74 -0.83
C -3.94 2.16 -1.28
H -2.89 1.79 0.49
H 0.30 2.91 -1.28
C 2.13 -2.80 -0.10
H 2.39 -2.65 3.27
C -1.52 1.58 -1.21

Rotational constants (GHz): 2.239, 0.360, 0.348